## Heats of reaction (calculated, gas phase, 298.15 K, from a machine-learned potential, ±0.6 kcal/mol)

reaction	heat of reaction (kcal/mol)
C#Cc1nccc(F)n1 + chlorine, ClCl = C#Cc1ncc(Cl)c(F)n1 + hydrogen chloride, Cl	-25.0
C#Cc1nccc(F)n1 + nitric acid, O[N+](=O)[O-] = C#Cc1nc(F)cc([N+](=O)[O-])n1 + water, O	-24.4
O=CCNCC(=O)O + hydrogen cyanide, C#N = N#CC(O)CNCC(=O)O	-16.6
O=CCNCC(=O)O + methylamine, CN = CNC(=O)CNCC=O + water, O	-9.1